Calculated reaction thermochemistry (isolated molecules, 298.15 K, ±2 kJ/mol)

reaction	type	ΔH (kJ/mol)	ΔG (kJ/mol)
NC(=O)C(C=O)CCF + methane, C ⇌ acetaldehyde, CC=O + NC(=O)CCCF	exchange of groups with methane	12.5	-1.5
NCC(C=O)CS + chlorine, ClCl ⇌ NC(Cl)C(C=O)CS + hydrogen chloride, Cl	chlorination of a saturated carbon	-140.4	-137.6
NCC(Cl)C=O + water, O ⇌ NCC(Cl)C(O)O	hydration of the carbonyl group	-48.1	2.6
O=CC(Br)C[SiH3] + chlorine, ClCl ⇌ O=CC(Br)C([SiH3])Cl + hydrogen chloride, Cl	chlorination of a saturated carbon	-107.5	-103.3
O=CC(Cl)CCCl + hydrogen cyanide, C#N ⇌ N#CC(O)C(Cl)CCCl	addition of hydrogen cyanide to the carbonyl group	-56.4	-8.4
O=CC(Cl)CO + methane, C ⇌ CC(Cl)C=O + methanol, CO	exchange of groups with methane	26.3	15.7